Effects of one substituent (calculated, isolated molecules, 298.15 K, ±0.02 eV)

**Bond dissociation enthalpy**

substituent: molecule | product | bond dissociation enthalpy (eV)
- dimethylamino: CC(C)OC(=O)CN(C)C | [CH2]C(C)OC(=O)CN(C)C + [H] | 4.459
- phenyl: CC(C)OC(=O)Cc1ccccc1 | [CH2]C(C)OC(=O)Cc1ccccc1 + [H] | 4.468
- propargyl: C#CCCC(=O)OC(C)C | C#CCCC(=O)OC([CH2])C + [H] | 4.462
- vinyl: C=CCC(=O)OC(C)C | [CH2]C(C)OC(=O)CC=C + [H] | 4.462
- acetyl: CC(=O)CC(=O)OC(C)C | [CH2]C(C)OC(=O)CC(C)=O + [H] | 4.459
- trifluoromethoxy: CC(C)OC(=O)COC(F)(F)F | [CH2]C(C)OC(=O)COC(F)(F)F + [H] | 4.478
- H: CC(=O)OC(C)C | [CH2]C(C)OC(C)=O + [H] | 4.461
- methyl: CCC(=O)OC(C)C | [CH2]C(C)OC(=O)CC + [H] | 4.461
- 4-aminophenyl: CC(C)OC(=O)Cc1ccc(N)cc1 | [CH2]C(C)OC(=O)Cc1ccc(N)cc1 + [H] | 4.470
- methoxycarbonyl: COC(=O)CC(=O)OC(C)C | [CH2]C(C)OC(=O)CC(=O)OC + [H] | 4.464
- dimethylphosphino: CC(C)OC(=O)CP(C)C | [CH2]C(C)OC(=O)CP(C)C + [H] | 4.453
- amino: CC(C)OC(=O)CN | [CH2]C(C)OC(=O)CN + [H] | 4.461

**Deprotonation enthalpy**

substituent: molecule | product | deprotonation enthalpy (eV)
- methylsulfonyl: CN(C)N1CCC(S(C)(=O)=O)CC1 | CN(C)N1CC[C-](S(C)(=O)=O)CC1 | 15.920
- nitro: CN(C)N1CCC([N+](=O)[O-])CC1 | CN(C)N1CC[C-]([N+](=O)[O-])CC1 | 15.397
- cyano: CN(C)N1CCC(C#N)CC1 | CN(C)N1CC[C-](C#N)CC1 | 16.175
- formyl: CN(C)N1CCC(C=O)CC1 | CN(C)N1CC[C-](C=O)CC1 | 15.662
- carboxy: CN(C)N1CCC(C(=O)O)CC1 | CN(C)N1CC[C-](C(=O)O)CC1 | 15.884
- carbamoyl: CN(C)N1CCC(C(N)=O)CC1 | CN(C)N1CC[C-](C(N)=O)CC1 | 16.156
- acetyl: CC(=O)C1CCN(N(C)C)CC1 | CC(=O)[C-]1CCN(N(C)C)CC1 | 15.857
- methoxycarbonyl: COC(=O)C1CCN(N(C)C)CC1 | COC(=O)[C-]1CCN(N(C)C)CC1 | 16.015